# Calculated bond dissociation enthalpy by substituent (gas phase, 298.15 K, ±0.5 kcal/mol)

{"substituent": "vinyl", "molecule": "C=CCNC(=O)C(N)C=O", "product": "C=C[CH]NC(=O)C(N)C=O + [H]", "bond_dissociation_enthalpy_kcal_per_mol": 79.2}
{"substituent": "formyl", "molecule": "NC(C=O)C(=O)NCC=O", "product": "NC(C=O)C(=O)N[CH]C=O + [H]", "bond_dissociation_enthalpy_kcal_per_mol": 80.4}
{"substituent": "4-methylphenyl", "molecule": "Cc1ccc(CNC(=O)C(N)C=O)cc1", "product": "Cc1ccc([CH]NC(=O)C(N)C=O)cc1 + [H]", "bond_dissociation_enthalpy_kcal_per_mol": 81.9}
{"substituent": "phenyl", "molecule": "NC(C=O)C(=O)NCc1ccccc1", "product": "NC(C=O)C(=O)N[CH]c1ccccc1 + [H]", "bond_dissociation_enthalpy_kcal_per_mol": 81.9}
{"substituent": "ethynyl", "molecule": "C#CCNC(=O)C(N)C=O", "product": "C#C[CH]NC(=O)C(N)C=O + [H]", "bond_dissociation_enthalpy_kcal_per_mol": 82.0}
{"substituent": "acetyl", "molecule": "CC(=O)CNC(=O)C(N)C=O", "product": "CC(=O)[CH]NC(=O)C(N)C=O + [H]", "bond_dissociation_enthalpy_kcal_per_mol": 82.0}
{"substituent": "carboxy", "molecule": "NC(C=O)C(=O)NCC(=O)O", "product": "NC(C=O)C(=O)N[CH]C(=O)O + [H]", "bond_dissociation_enthalpy_kcal_per_mol": 84.1}
{"substituent": "cyano", "molecule": "N#CCNC(=O)C(N)C=O", "product": "N#C[CH]NC(=O)C(N)C=O + [H]", "bond_dissociation_enthalpy_kcal_per_mol": 84.8}
{"substituent": "carbamoyl", "molecule": "NC(=O)CNC(=O)C(N)C=O", "product": "NC(=O)[CH]NC(=O)C(N)C=O + [H]", "bond_dissociation_enthalpy_kcal_per_mol": 86.0}
{"substituent": "nitro", "molecule": "NC(C=O)C(=O)NC[N+](=O)[O-]", "product": "NC(C=O)C(=O)N[CH][N+](=O)[O-] + [H]", "bond_dissociation_enthalpy_kcal_per_mol": 89.0}
{"substituent": "acetamido", "molecule": "CC(=O)NCNC(=O)C(N)C=O", "product": "CC(=O)N[CH]NC(=O)C(N)C=O + [H]", "bond_dissociation_enthalpy_kcal_per_mol": 90.3}
{"substituent": "methoxycarbonyl", "molecule": "COC(=O)CNC(=O)C(N)C=O", "product": "COC(=O)[CH]NC(=O)C(N)C=O + [H]", "bond_dissociation_enthalpy_kcal_per_mol": 90.7}
{"substituent": "methylthio", "molecule": "CSCNC(=O)C(N)C=O", "product": "CS[CH]NC(=O)C(N)C=O + [H]", "bond_dissociation_enthalpy_kcal_per_mol": 91.1}
{"substituent": "mercapto", "molecule": "NC(C=O)C(=O)NCS", "product": "NC(C=O)C(=O)N[CH]S + [H]", "bond_dissociation_enthalpy_kcal_per_mol": 91.7}
{"substituent": "hydroxy", "molecule": "NC(C=O)C(=O)NCO", "product": "NC(C=O)C(=O)N[CH]O + [H]", "bond_dissociation_enthalpy_kcal_per_mol": 91.9}
{"substituent": "cyclopropyl", "molecule": "NC(C=O)C(=O)NCC1CC1", "product": "NC(C=O)C(=O)N[CH]C1CC1 + [H]", "bond_dissociation_enthalpy_kcal_per_mol": 91.9}
{"substituent": "dimethylamino", "molecule": "CN(C)CNC(=O)C(N)C=O", "product": "CN(C)[CH]NC(=O)C(N)C=O + [H]", "bond_dissociation_enthalpy_kcal_per_mol": 92.3}
{"substituent": "methyl", "molecule": "CCNC(=O)C(N)C=O", "product": "C[CH]NC(=O)C(N)C=O + [H]", "bond_dissociation_enthalpy_kcal_per_mol": 92.5}
{"substituent": "amino", "molecule": "NCNC(=O)C(N)C=O", "product": "N[CH]NC(=O)C(N)C=O + [H]", "bond_dissociation_enthalpy_kcal_per_mol": 92.8}
{"substituent": "ethyl", "molecule": "CCCNC(=O)C(N)C=O", "product": "CC[CH]NC(=O)C(N)C=O + [H]", "bond_dissociation_enthalpy_kcal_per_mol": 93.0}
{"substituent": "H", "molecule": "CNC(=O)C(N)C=O", "product": "[CH2]NC(=O)C(N)C=O + [H]", "bond_dissociation_enthalpy_kcal_per_mol": 93.4}
{"substituent": "methylsulfonyl", "molecule": "CS(=O)(=O)CNC(=O)C(N)C=O", "product": "CS(=O)(=O)[CH]NC(=O)C(N)C=O + [H]", "bond_dissociation_enthalpy_kcal_per_mol": 93.4}
{"substituent": "hydroxymethyl", "molecule": "NC(C=O)C(=O)NCCO", "product": "NC(C=O)C(=O)N[CH]CO + [H]", "bond_dissociation_enthalpy_kcal_per_mol": 93.5}
{"substituent": "isopropyl", "molecule": "CC(C)CNC(=O)C(N)C=O", "product": "CC(C)[CH]NC(=O)C(N)C=O + [H]", "bond_dissociation_enthalpy_kcal_per_mol": 93.6}
{"substituent": "benzyl", "molecule": "NC(C=O)C(=O)NCCc1ccccc1", "product": "NC(C=O)C(=O)N[CH]Cc1ccccc1 + [H]", "bond_dissociation_enthalpy_kcal_per_mol": 93.6}
{"substituent": "methoxy", "molecule": "COCNC(=O)C(N)C=O", "product": "CO[CH]NC(=O)C(N)C=O + [H]", "bond_dissociation_enthalpy_kcal_per_mol": 94.2}
{"substituent": "aminomethyl", "molecule": "NCCNC(=O)C(N)C=O", "product": "NC[CH]NC(=O)C(N)C=O + [H]", "bond_dissociation_enthalpy_kcal_per_mol": 94.3}
{"substituent": "tert-butyl", "molecule": "CC(C)(C)CNC(=O)C(N)C=O", "product": "CC(C)(C)[CH]NC(=O)C(N)C=O + [H]", "bond_dissociation_enthalpy_kcal_per_mol": 94.3}
{"substituent": "chloro", "molecule": "NC(C=O)C(=O)NCCl", "product": "NC(C=O)C(=O)N[CH]Cl + [H]", "bond_dissociation_enthalpy_kcal_per_mol": 94.5}
{"substituent": "trifluoromethyl", "molecule": "NC(C=O)C(=O)NCC(F)(F)F", "product": "NC(C=O)C(=O)N[CH]C(F)(F)F + [H]", "bond_dissociation_enthalpy_kcal_per_mol": 94.8}
{"substituent": "bromo", "molecule": "NC(C=O)C(=O)NCBr", "product": "NC(C=O)C(=O)N[CH]Br + [H]", "bond_dissociation_enthalpy_kcal_per_mol": 95.6}
{"substituent": "trifluoromethoxy", "molecule": "NC(C=O)C(=O)NCOC(F)(F)F", "product": "NC(C=O)C(=O)N[CH]OC(F)(F)F + [H]", "bond_dissociation_enthalpy_kcal_per_mol": 97.1}
{"substituent": "acetoxy", "molecule": "CC(=O)OCNC(=O)C(N)C=O", "product": "CC(=O)O[CH]NC(=O)C(N)C=O + [H]", "bond_dissociation_enthalpy_kcal_per_mol": 98.2}
{"substituent": "fluoro", "molecule": "NC(C=O)C(=O)NCF", "product": "NC(C=O)C(=O)N[CH]F + [H]", "bond_dissociation_enthalpy_kcal_per_mol": 98.7}

{"substituent": "4-nitrophenyl", "molecule": "O=CCC(=O)C(=O)Cc1ccc([N+](=O)[O-])cc1", "product": "O=[C]C(=O)CC=O + [CH2]c1ccc([N+](=O)[O-])cc1", "bond_dissociation_enthalpy_kcal_per_mol": 70.5}
{"substituent": "4-methylphenyl", "molecule": "Cc1ccc(CC(=O)C(=O)CC=O)cc1", "product": "[CH2]c1ccc(C)cc1 + O=[C]C(=O)CC=O", "bond_dissociation_enthalpy_kcal_per_mol": 71.0}
{"substituent": "nitro", "molecule": "O=CCC(=O)C(=O)C[N+](=O)[O-]", "product": "O=[C]C(=O)CC=O + [CH2][N+](=O)[O-]", "bond_dissociation_enthalpy_kcal_per_mol": 78.3}
{"substituent": "hydroxy", "molecule": "O=CCC(=O)C(=O)CO", "product": "O=[C]C(=O)CC=O + [CH2]O", "bond_dissociation_enthalpy_kcal_per_mol": 80.7}
{"substituent": "methylsulfinyl", "molecule": "CS(=O)CC(=O)C(=O)CC=O", "product": "[CH2]S(C)=O + O=[C]C(=O)CC=O", "bond_dissociation_enthalpy_kcal_per_mol": 82.1}
{"substituent": "cyanomethyl", "molecule": "N#CCCC(=O)C(=O)CC=O", "product": "[CH2]CC#N + O=[C]C(=O)CC=O", "bond_dissociation_enthalpy_kcal_per_mol": 84.3}
{"substituent": "H", "molecule": "CC(=O)C(=O)CC=O", "product": "[CH3] + O=[C]C(=O)CC=O", "bond_dissociation_enthalpy_kcal_per_mol": 84.6}
{"substituent": "2-hydroxyethyl", "molecule": "O=CCC(=O)C(=O)CCCO", "product": "O=[C]C(=O)CC=O + [CH2]CCO", "bond_dissociation_enthalpy_kcal_per_mol": 85.8}

{"substituent": "ethyl", "molecule": "C#Cc1ccc(CC)cc1", "product": "C#Cc1c[c]c(CC)cc1 + [H]", "bond_dissociation_enthalpy_kcal_per_mol": 112.7}
{"substituent": "phenyl", "molecule": "C#Cc1ccc(-c2ccccc2)cc1", "product": "C#Cc1c[c]c(-c2ccccc2)cc1 + [H]", "bond_dissociation_enthalpy_kcal_per_mol": 112.7}
{"substituent": "methylsulfinyl", "molecule": "C#Cc1ccc(S(C)=O)cc1", "product": "C#Cc1c[c]c(S(C)=O)cc1 + [H]", "bond_dissociation_enthalpy_kcal_per_mol": 112.9}
{"substituent": "mercapto", "molecule": "C#Cc1ccc(S)cc1", "product": "C#Cc1c[c]c(S)cc1 + [H]", "bond_dissociation_enthalpy_kcal_per_mol": 113.0}
{"substituent": "hydroxy", "molecule": "C#Cc1ccc(O)cc1", "product": "C#Cc1c[c]c(O)cc1 + [H]", "bond_dissociation_enthalpy_kcal_per_mol": 113.5}
{"substituent": "methoxycarbonyl", "molecule": "C#Cc1ccc(C(=O)OC)cc1", "product": "C#Cc1c[c]c(C(=O)OC)cc1 + [H]", "bond_dissociation_enthalpy_kcal_per_mol": 113.9}
{"substituent": "ethynyl", "molecule": "C#Cc1ccc(C#C)cc1", "product": "C#Cc1[c]cc(C#C)cc1 + [H]", "bond_dissociation_enthalpy_kcal_per_mol": 114.2}
{"substituent": "trifluoromethyl", "molecule": "C#Cc1ccc(C(F)(F)F)cc1 ((4-(trifluoromethyl)phenyl)acetylene)", "product": "C#Cc1c[c]c(C(F)(F)F)cc1 + [H]", "bond_dissociation_enthalpy_kcal_per_mol": 114.4}
{"substituent": "nitro", "molecule": "C#Cc1ccc([N+](=O)[O-])cc1 ((4-nitrophenyl)acetylene)", "product": "C#Cc1c[c]c([N+](=O)[O-])cc1 + [H]", "bond_dissociation_enthalpy_kcal_per_mol": 115.8}